# Calculated tautomers (gas phase, 298.15 K, machine-learned potential, ±1.5 kJ/mol)

tautomer A      tautomer B      ΔH (A to B) (kJ/mol)  ΔG (A to B) (kJ/mol)
CC#CCC(O)=S     CC#CCC(=O)S     -24                   -26
CC#CC=C(O)S     CC#CCC(=O)S     -46                   -46
C=C(O)CCC(=O)S  CC(=O)CCC(=O)S  -50                   -55
CC(O)=CCC(=O)S  CC(=O)CCC(=O)S  -38                   -42
C=C(O)CC=C(O)S  CC(=O)CCC(=O)S  -120                  -124
CC(O)=CCC(O)=S  CC(=O)CCC(=O)S  -59                   -63